# Enthalpies of homolysis of C=COC(C=CB(O)O)c1ccc(F)cc1, computed (isolated molecules, 298.15 K, machine-learned potential, ±0.6 kcal/mol)

| bond | radicals formed | enthalpy of homolysis (kcal/mol) |
| --- | --- | --- |
| C-O | C=C[O] + OB(O)C=C[CH]c1ccc(F)cc1 | 42.2 |
| C-H | C=CO[C](C=CB(O)O)c1ccc(F)cc1 + [H] | 75.3 |
| C-C | C=CO[CH]C=CB(O)O + Fc1cc[c]cc1 | 84.2 |
| C-C | C=CO[CH]c1ccc(F)cc1 + [CH]=CB(O)O | 85.1 |
| C-O | [CH]=C + [O]C(C=CB(O)O)c1ccc(F)cc1 | 101.5 |
| C-H | C=COC(C=[C]B(O)O)c1ccc(F)cc1 + [H] | 104.4 |
| C-H | C=COC([C]=CB(O)O)c1ccc(F)cc1 + [H] | 107.3 |
| C-H | C=[C]OC(C=CB(O)O)c1ccc(F)cc1 + [H] | 108.8 |
| C-H | [CH]=COC(C=CB(O)O)c1ccc(F)cc1 + [H] | 112.5 |
| C-H | C=COC(C=CB(O)O)c1[c]cc(F)cc1 + [H] | 113.1 |
| C-H | C=COC(C=CB(O)O)c1c[c]c(F)cc1 + [H] | 115.5 |
| O-H | C=COC(C=CB([O])O)c1ccc(F)cc1 + [H] | 116.0 |
| C-B | [CH]=CC(OC=C)c1ccc(F)cc1 + O[B]O | 116.6 |
| C-F | C=COC(C=CB(O)O)c1cc[c]cc1 + [F] | 126.4 |
| B-O | C=COC(C=C[B]O)c1ccc(F)cc1 + [OH] | 148.2 |